## Computed geometry (isolated molecules, Å, at the energy minimum)

32
C12H16ClNO2
H -1.0497 -1.4257 -1.2981
H 3.4621 -0.4258 2.2141
C 1.1212 -0.4185 -0.1243
H 0.2961 -2.2837 0.6221
C -1.5585 -0.1884 1.1210
Cl 0.7003 1.7481 -1.7096
H 3.6066 -1.3519 0.7035
H -2.0536 -1.0098 0.5945
C 2.9233 -0.7848 1.3403
C -1.1259 0.8918 0.1234
C -0.7866 -0.4938 -1.8009
H -2.8972 -0.3271 -2.2909
H -0.7020 -1.4621 2.6519
N 1.5987 2.3740 2.0186
O -0.0421 -0.8922 -2.9216
C -0.0109 0.3579 -0.7771
H -2.3076 0.2421 1.7863
H -1.8785 0.9165 -2.9919
C 1.8976 1.4796 1.3490
H -2.1996 2.2821 -1.1549
C 2.2945 0.3432 0.5157
H -3.2278 1.0810 -0.3939
H 0.2656 -0.0916 -3.3592
H 2.9791 0.7161 -0.2431
C -0.3805 -0.7140 1.9273
O 1.8549 -1.6167 1.7700
C -2.0490 0.3245 -2.0935
H 0.0724 0.1027 2.4901
H 1.5721 -1.0370 -0.9052
H -0.7866 1.7656 0.6783
C 0.6695 -1.3379 1.0219
C -2.2577 1.2357 -0.8640
SMILES: N#C[C@H]1CO[C@H]2CC[C@@H]3CC[C@@H](O)[C@]3(Cl)[C@@H]12